## Reaction enthalpies from bond strengths, calculated (gas phase, 298.15 K, bond dissociation enthalpies in kcal/mol, ±0.6 kcal/mol)

COCC=CC(=O)CC#N + [H][H] → C + N#CCC(=O)C=CCO
Broken: C-O in COCC=CC(=O)CC#N 84.8, H-H in [H][H] 104.1
Formed: C-H in C 104.7, O-H in N#CCC(=O)C=CCO 106.2
ΔH = 188.9 - 210.9 = -22.0 kcal/mol

COC(=O)C(NC(=O)c1ccccc1)C(N)=O + O → Oc1ccccc1 + COC(=O)C(NC=O)C(N)=O
Broken: C-C in COC(=O)C(NC(=O)c1ccccc1)C(N)=O 103.4, O-H in O 118.6
Formed: C-O in Oc1ccccc1 111.3, C-H in COC(=O)C(NC=O)C(N)=O 95.8
ΔH = 222.0 - 207.1 = 14.9 kcal/mol

CC(=O)NCCCCOC(C)=O + O → CC(=O)NCCCCO + CC(=O)O
Broken: C-O in CC(=O)NCCCCOC(C)=O 91.4, O-H in O 118.6
Formed: C-O in CC(=O)NCCCCO 97.5, O-H in CC(=O)O 109.3
ΔH = 210.0 - 206.8 = 3.2 kcal/mol